Reaction energies, calculated (isolated molecules, 298.15 K, from a machine-learned potential, ±0.7 kcal/mol):

reaction	ΔH (kcal/mol)	Gibbs energy of reaction (kcal/mol)
CC1CCN(C(C)C)CC1Cl + Cl ⇌ CC1CCN(C(C)C)CC1 + ClCl	30.6	29.9
CC + CCN1CCC(C)CC1 ⇌ CC1CCN(C(C)C)CC1 + C	-3.4	-2.3
CC(C)N1CCC(CCl)CC1 + Cl ⇌ CC1CCN(C(C)C)CC1 + ClCl	27.1	26.4
CC1CCN(CCl)CC1 + Cl ⇌ CC1CCN(C)CC1 + ClCl	34.5	34.2
CC1CCN(C)CC1Cl + Cl ⇌ CC1CCN(C)CC1 + ClCl	31.9	31.4
CC1CCN(Cl)CC1Cl + Cl ⇌ CC1CCN(Cl)CC1 + ClCl	29.1	28.3
ClCC1CCN(Cl)CC1 + Cl ⇌ CC1CCN(Cl)CC1 + ClCl	29.9	29.6
CC1CCN(S(C)(=O)=O)CC1Cl + Cl ⇌ CC1CCN(S(C)(=O)=O)CC1 + ClCl	30.7	30.1
CC1CCN(S(=O)(=O)CCl)CC1 + Cl ⇌ CC1CCN(S(C)(=O)=O)CC1 + ClCl	21.5	20.8
CC1CCN(S)C(Cl)C1 + Cl ⇌ CC1CCN(S)CC1 + ClCl	40.1	39.1
SN1CCC(CCl)CC1 + Cl ⇌ CC1CCN(S)CC1 + ClCl	32.7	32.0
CC1CCN([N+](=O)[O-])C(Cl)C1 + Cl ⇌ CC1CCN([N+](=O)[O-])CC1 + ClCl	31.8	31.3
CC1(Cl)CCN([N+](=O)[O-])CC1 + Cl ⇌ CC1CCN([N+](=O)[O-])CC1 + ClCl	33.8	32.7
CC + CC1CCN(Br)CC1 ⇌ CCC1CCN(Br)CC1 + C	-2.2	-1.5
CCC1CCN(Br)CC1Cl + Cl ⇌ CCC1CCN(Br)CC1 + ClCl	30.6	30.1
CC(Cl)C1CCN(Br)CC1 + Cl ⇌ CCC1CCN(Br)CC1 + ClCl	31.3	30.6
CC + CC1CCN(C(F)(F)F)CC1 ⇌ CCC1CCN(C(F)(F)F)CC1 + C	-2.2	-1.4
CCC1CCN(C(F)(F)F)CC1Cl + Cl ⇌ CCC1CCN(C(F)(F)F)CC1 + ClCl	29.4	28.7
CCC1CCN(C(N)=O)CC1Cl + Cl ⇌ CCC1CCN(C(N)=O)CC1 + ClCl	31.9	30.9
CCC1(Cl)CCN(C(N)=O)CC1 + Cl ⇌ CCC1CCN(C(N)=O)CC1 + ClCl	34.2	33.0
CC + CC1CCN(C(N)=O)CC1 ⇌ CCC1CCN(C(N)=O)CC1 + C	-2.2	-1.3
CCC1CCN(C(=O)O)CC1 + N ⇌ CCC1CCN(C(N)=O)CC1 + O	1.9	2.0
CCC1CCN(C(C)C)CC1 ⇌ CCC1CCN(C2CC2)CC1 + [H][H]	39.9	32.1
CC + CC1CCN(C2CC2)CC1 ⇌ CCC1CCN(C2CC2)CC1 + C	2.8	3.7
CCCN1CCC(CC)CC1 ⇌ CCC1CCN(C2CC2)CC1 + [H][H]	39.2	31.6
CCC1CCN(C2CC2Cl)CC1 + Cl ⇌ CCC1CCN(C2CC2)CC1 + ClCl	31.8	31.2
CCC1CCN(CN)CC1Cl + Cl ⇌ CCC1CCN(CN)CC1 + ClCl	30.8	30.5
CCC1(Cl)CCN(CN)CC1 + Cl ⇌ CCC1CCN(CN)CC1 + ClCl	33.7	32.5
CC + CC1CCN(CN)CC1 ⇌ CCC1CCN(CN)CC1 + C	-2.2	-1.4
CC + CC1CCN(CO)CC1 ⇌ CCC1CCN(CO)CC1 + C	-2.2	-1.4
CCC1(Cl)CCN(CO)CC1 + Cl ⇌ CCC1CCN(CO)CC1 + ClCl	33.7	32.6
OCN1CCC(CCCl)CC1 + Cl ⇌ CCC1CCN(CO)CC1 + ClCl	28.5	28.1
CCC1CCN(C=O)CC1 + [H][H] ⇌ CCC1CCN(CO)CC1	-1.1	7.6